Reaction energies, computed (gas phase, 298.15 K, machine-learned potential, ±0.7 kcal/mol)

reaction	reaction enthalpy (kcal/mol)	Gibbs energy of reaction (kcal/mol)
C#Cc1cccc(CCF)c1 + chlorine, ClCl = C#Cc1ccc(Cl)c(CCF)c1 + hydrogen chloride, Cl	-29.5	-28.6
C#Cc1cccc(CCF)c1 + chlorine, ClCl = C#Cc1cccc(C(Cl)CF)c1 + hydrogen chloride, Cl	-27.9	-26.8
C#Cc1cccc(CCF)c1 + methane, C = acetylene, C#C + Cc1cccc(CCF)c1	7.9	7.2
C#Cc1cccc(CCF)c1 + chlorine, ClCl = C#Cc1cc(CCF)ccc1Cl + hydrogen chloride, Cl	-28.1	-27.5
C#CC1CCCCC1C(N)=O + chlorine, ClCl = C#CC1C(Cl)CCCC1C(N)=O + hydrogen chloride, Cl	-30.5	-29.7
C#CC1CCCCC1C(N)=O + methane, C = acetylene, C#C + CC1CCCCC1C(N)=O	6.6	6.0
C#CC1CCCCC1C(N)=O + chlorine, ClCl = C#CC1CCC(Cl)CC1C(N)=O + hydrogen chloride, Cl	-32.1	-31.4
C#CC1CCCCC1C(N)=O + water, O = C#CC1CCCCC1C(=O)O + ammonia, N	1.5	1.5
C=CC(O)OC#N + hydrogen chloride, Cl = CC(Cl)C(O)OC#N	-17.3	-6.3
C=CC(O)OC#N + hydrogen chloride, Cl = N#COC(O)CCCl	-17.1	-6.6
C=CC(O)OC#N + methane, C = propene, C=CC + N#COCO	6.1	3.9
C=CC(O)OC#N + water, O = N#COC(O)CCO	-11.5	-0.4